**Proton affinities, computed (gas phase, 298.15 K, machine-learned potential, ±2 kJ/mol)**

O=CN1CCC(F)C1

| ion formed | atom | proton affinity (kJ/mol) |
| --- | --- | --- |
| [OH+]=CN1CCC(F)C1 | O | 890 |

COCSCF

| ion formed | atom | proton affinity (kJ/mol) |
| --- | --- | --- |
| C[OH+]CSCF | O | 809 |
| COC[SH+]CF | S | 792 |

CC(=O)NCOC(=O)C(O)C(=O)O

| ion formed | atom | proton affinity (kJ/mol) |
| --- | --- | --- |
| CC(=[OH+])NCOC(=O)C(O)C(=O)O | O | 891 |
| CC(=O)NCOC(=O)C(O)C(O)=[OH+] | O | 856 |

O=C(O)COC(=O)C(O)C(=O)O

| ion formed | atom | proton affinity (kJ/mol) |
| --- | --- | --- |
| O=C(O)C(O)C(=O)OCC(O)=[OH+] | O | 849 |
| O=C(O)COC(=[OH+])C(O)C(=O)O | O | 829 |
| O=C(O)COC(=O)C([OH2+])C(=O)O | O | 825 |
| O=C(O)COC(=O)C(O)C(O)=[OH+] | O | 814 |
| O=C(O)COC(=O)C(O)C(=O)[OH2+] | O | 769 |
| O=C(O)C[OH+]C(=O)C(O)C(=O)O | O | 760 |

CSC(C=O)S(=O)(=O)c1nc2nc(S(N)(=O)=O)c(Br)nc2[nH]1

| ion formed | atom | proton affinity (kJ/mol) |
| --- | --- | --- |
| CSC(C=O)S(=O)(=O)c1[nH]c2nc(Br)c(S(N)(=O)=O)nc2[nH+]1 | N | 884 |
| CSC(C=O)S(=O)(=O)c1nc2[nH+]c(S(N)(=O)=O)c(Br)nc2[nH]1 | N | 881 |
| CSC(C=O)S(=O)(=O)c1nc2nc(S(N)(=O)=O)c(Br)[nH+]c2[nH]1 | N | 834 |
| CSC(C=O)S(=O)(=O)c1nc2nc(S(N)(=O)=[OH+])c(Br)nc2[nH]1 | O | 830 |
| CSC(C=[OH+])S(=O)(=O)c1nc2nc(S(N)(=O)=O)c(Br)nc2[nH]1 | O | 804 |
| C[SH+]C(C=O)S(=O)(=O)c1nc2nc(S(N)(=O)=O)c(Br)nc2[nH]1 | S | 796 |
| CSC(C=O)S(=O)(=[OH+])c1nc2nc(S(N)(=O)=O)c(Br)nc2[nH]1 | O | 792 |

Fc1nsnc1F

| ion formed | atom | proton affinity (kJ/mol) |
| --- | --- | --- |
| Fc1ns[nH+]c1F | N | 757 |

N#Cc1ccc(N(C(N)=O)C(=O)O)cc1

| ion formed | atom | proton affinity (kJ/mol) |
| --- | --- | --- |
| N#Cc1ccc(N(C(=O)O)C(N)=[OH+])cc1 | O | 874 |
| [NH+]#Cc1ccc(N(C(N)=O)C(=O)O)cc1 | N | 813 |

N#Cc1c[nH]c2ccccc12

| ion formed | atom | proton affinity (kJ/mol) |
| --- | --- | --- |
| [NH+]#Cc1c[nH]c2ccccc12 | N | 849 |

C=CCC(=O)OOC

| ion formed | atom | proton affinity (kJ/mol) |
| --- | --- | --- |
| C=CCC(=[OH+])OOC | O | 831 |

O=C(O)c1ccc(S)cn1

| ion formed | atom | proton affinity (kJ/mol) |
| --- | --- | --- |
| O=C(O)c1ccc(S)c[nH+]1 | N | 911 |
| OC(=[OH+])c1ccc(S)cn1 | O | 855 |
| O=C(O)c1ccc([SH2+])cn1 | S | 732 |

CNc1ccccc1S

| ion formed | atom | proton affinity (kJ/mol) |
| --- | --- | --- |
| C[NH2+]c1ccccc1S | N | 914 |

CC(=O)OC(=O)COC(F)(F)F

| ion formed | atom | proton affinity (kJ/mol) |
| --- | --- | --- |
| CC(=[OH+])OC(=O)COC(F)(F)F | O | 799 |
| CC(=O)OC(=[OH+])COC(F)(F)F | O | 796 |